A relaxed molecule: calculated positions (Å); atoms in the order of the SMILES, hydrogens last

CS/C=C/[C@H]1CO1:

C1: at (-1.62, -2.31, 1.75)
S2: at (-0.55, -2.25, 0.30)
C3: at (-0.06, -0.57, 0.37)
C4: at (0.20, 0.16, -0.71)
C5: at (0.74, 1.53, -0.62)
C6: at (1.56, 2.10, -1.69)
O7: at (0.19, 2.48, -1.54)
H8: at (-1.07, -2.01, 2.64)
H9: at (-1.94, -3.34, 1.86)
H10: at (-2.49, -1.67, 1.62)
H11: at (0.10, -0.17, 1.37)
H12: at (0.02, -0.23, -1.70)
H13: at (0.88, 1.92, 0.38)
H14: at (1.76, 1.49, -2.57)
H15: at (2.28, 2.87, -1.46)

Double bond: C3=C4

Angles: C1–S2–C3 100°, S2–C3–C4 123°, C3–C4–C5 122°, C4–C5–C6 121°, C4–C5–O7 116°, C6–C5–O7 59°, C5–C6–O7 59°, C5–O7–C6 62°